Conformers of CO[C@@H](C(F)F)[C@H](CC(C)(C)C)c1cccc(C(C)=O)c1, calculated (isolated molecules, atoms numbered as in the SMILES, hydrogens last, machine-learned potential, ±0.004 eV):

conformer: shape | ΔE (eV)
1: C1-O2-C3-C4 95°; O2-C3-C4-F5 177°; O2-C3-C7-C8 61°; C3-C7-C8-C9 165°; C7-C8-C9-C10 -170° | 0.000
2: C1-O2-C3-C4 95°; O2-C3-C4-F5 176°; O2-C3-C7-C8 63°; C3-C7-C8-C9 101°; C7-C8-C9-C10 65° | 0.038
3: C1-O2-C3-C4 97°; O2-C3-C4-F5 177°; O2-C3-C7-C8 65°; C3-C7-C8-C9 100°; C7-C8-C9-C10 65° | 0.048
4: C1-O2-C3-C4 101°; O2-C3-C4-F5 -52°; O2-C3-C7-C8 -174°; C3-C7-C8-C9 173°; C7-C8-C9-C10 -50° | 0.098
5: C1-O2-C3-C4 95°; O2-C3-C4-F5 82°; O2-C3-C7-C8 -175°; C3-C7-C8-C9 170°; C7-C8-C9-C10 -51° | 0.111